**Conformers of CCc1cnc(C(C)=O)nc1 (calculated, isolated molecules, atoms numbered as in the SMILES, hydrogens last, ±0.4 kJ/mol)**

conformer  shape                                relative energy (kJ/mol)
1          C1-C2-C3-C4 -87°; N5-C6-C7-C8 -179°  0.00
2          C1-C2-C3-C4 -155°; N5-C6-C7-C8 -2°   3.73